## Computed conformers (isolated molecules, atoms numbered as in the SMILES, hydrogens last, from a machine-learned potential, ±0.004 eV)

### C=C(NC)[C@@H]1CNCC[C@]2(Br)CN(B(O)O)CC[C@@H]12

| conformer | shape | energy above the lowest (eV) |
| --- | --- | --- |
| 1 | C1-C2-N3-C4 11°; C1-C2-C5-C6 -111°; C12-N13-B14-O15 -175°; N13-B14-O15-H36 -176°; N13-B14-O16-H37 20°; C9 on C10 equatorial; Br11 on C10 axial; B14 on N13 equatorial; C5 on C19 equatorial | 0.000 |
| 2 | C1-C2-N3-C4 11°; C1-C2-C5-C6 68°; C12-N13-B14-O15 -3°; N13-B14-O15-H36 179°; N13-B14-O16-H37 -2°; C9 on C10 equatorial; Br11 on C10 axial; B14 on N13 equatorial; C5 on C19 equatorial | 0.032 |
| 3 | C1-C2-N3-C4 11°; C1-C2-C5-C6 65°; C12-N13-B14-O15 175°; N13-B14-O15-H36 177°; N13-B14-O16-H37 176°; C9 on C10 equatorial; Br11 on C10 axial; B14 on N13 equatorial; C5 on C19 equatorial | 0.064 |
| 4 | C1-C2-N3-C4 13°; C1-C2-C5-C6 -114°; C12-N13-B14-O15 179°; N13-B14-O15-H36 176°; N13-B14-O16-H37 175°; hydrogen bond N3-H···N7 2.27 Å | 0.064 |
| 5 | C1-C2-N3-C4 -130°; C1-C2-C5-C6 70°; C12-N13-B14-O15 5°; N13-B14-O15-H36 23°; N13-B14-O16-H37 -176°; C9 on C10 equatorial; Br11 on C10 axial; B14 on N13 equatorial; C5 on C19 equatorial | 0.245 |

### C=C(NC)[C@@H]1CNCC[C@]2(Br)CN(B(O)O)CC[C@H]12

| conformer | shape | energy above the lowest (eV) |
| --- | --- | --- |
| 1 | C1-C2-N3-C4 -138°; C1-C2-C5-C6 23°; C12-N13-B14-O15 -180°; N13-B14-O15-H36 180°; N13-B14-O16-H37 178°; C9 on C10 axial; Br11 on C10 equatorial; B14 on N13 equatorial; C5 on C19 equatorial | 0.000 |
| 2 | C1-C2-N3-C4 12°; C1-C2-C5-C6 -135°; C12-N13-B14-O15 179°; N13-B14-O15-H36 -2°; N13-B14-O16-H37 178° | 0.037 |
| 3 | C1-C2-N3-C4 -11°; C1-C2-C5-C6 -146°; C12-N13-B14-O15 -1°; N13-B14-O15-H36 179°; N13-B14-O16-H37 -1° | 0.094 |
| 4 | C1-C2-N3-C4 11°; C1-C2-C5-C6 -132°; C12-N13-B14-O15 176°; N13-B14-O15-H36 179°; N13-B14-O16-H37 176° | 0.097 |
| 5 | C1-C2-N3-C4 11°; C1-C2-C5-C6 -120°; C12-N13-B14-O15 174°; N13-B14-O15-H36 176°; N13-B14-O16-H37 176° | 0.220 |

### C=C(NC)c1cccc(N(CCN)C(N)=O)c1F

| conformer | shape | energy above the lowest (eV) |
| --- | --- | --- |
| 1 | C1-C2-N3-C4 -13°; C1-C2-C5-C6 -47°; C8-C9-N10-C11 75°; C9-N10-C11-C12 74°; N10-C11-C12-N13 61° | 0.000 |
| 2 | C1-C2-N3-C4 -13°; C1-C2-C5-C6 -45°; C8-C9-N10-C11 -110°; C9-N10-C11-C12 100°; N10-C11-C12-N13 -62° | 0.049 |
| 3 | C1-C2-N3-C4 15°; C1-C2-C5-C6 51°; C8-C9-N10-C11 72°; C9-N10-C11-C12 87°; N10-C11-C12-N13 -67° | 0.056 |
| 4 | C1-C2-N3-C4 12°; C1-C2-C5-C6 44°; C8-C9-N10-C11 78°; C9-N10-C11-C12 -113°; N10-C11-C12-N13 67° | 0.056 |
| 5 | C1-C2-N3-C4 -11°; C1-C2-C5-C6 -136°; C8-C9-N10-C11 119°; C9-N10-C11-C12 -94°; N10-C11-C12-N13 -77°; hydrogen bond N15-H···N13 2.06 Å | 0.086 |

### C=C(NC)c1n[nH]c(/C(N)=C/[C@@]2(N)CC[C@@H]3NCCC[C@@H]32)n1

| conformer | shape | energy above the lowest (eV) |
| --- | --- | --- |
| 1 | C1-C2-N3-C4 15°; C1-C2-C5-N6 -172°; N7-C8-C9-N10 18°; C8-C9-N10-H30 173°; C9-C11-C12-N13 29°; C15 on C16 equatorial; C12 on C21 axial; hydrogen bond N10-H···N13 2.03 Å; hydrogen bond N13-H···N17 2.16 Å | 0.000 |
| 2 | C1-C2-N3-C4 15°; C1-C2-C5-N6 -174°; N7-C8-C9-N10 -160°; C8-C9-N10-H30 -19°; C9-C11-C12-N13 -52°; C15 on C16 axial; C12 on C21 equatorial; hydrogen bond N10-H···N13 2.18 Å | 0.094 |
| 3 | C1-C2-N3-C4 -15°; C1-C2-C5-N6 -13°; N7-C8-C9-N10 156°; C8-C9-N10-H30 155°; C9-C11-C12-N13 49°; C15 on C16 axial; C12 on C21 equatorial; hydrogen bond N10-H···N13 2.14 Å | 0.126 |
| 4 | C1-C2-N3-C4 14°; C1-C2-C5-N6 -175°; N7-C8-C9-N10 -162°; C8-C9-N10-H30 -23°; C9-C11-C12-N13 16°; hydrogen bond N10-H···N13 2.12 Å | 0.158 |
| 5 | C1-C2-N3-C4 15°; C1-C2-C5-N6 -173°; N7-C8-C9-N10 -159°; C8-C9-N10-H30 -163°; C9-C11-C12-N13 23°; C15 on C16 equatorial; C12 on C21 axial; hydrogen bond N10-H···N13 2.16 Å | 0.215 |

### C=C(NC)c1n[nH]c(/C(N)=C/[C@@]2(N)CC[C@H]3NCCC[C@H]32)n1

| conformer | shape | energy above the lowest (eV) |
| --- | --- | --- |
| 1 | C1-C2-N3-C4 14°; C1-C2-C5-N6 8°; N7-C8-C9-N10 157°; C8-C9-N10-H30 20°; C9-C11-C12-N13 51°; C15 on C16 axial; C12 on C21 equatorial; hydrogen bond N10-H···N13 2.15 Å | 0.000 |
| 2 | C1-C2-N3-C4 -15°; C1-C2-C5-N6 172°; N7-C8-C9-N10 16°; C8-C9-N10-H30 49°; C9-C11-C12-N13 36°; C15 on C16 axial; C12 on C21 equatorial; hydrogen bond N10-H···N13 2.07 Å | 0.044 |
| 3 | C1-C2-N3-C4 14°; C1-C2-C5-N6 13°; N7-C8-C9-N10 19°; C8-C9-N10-H30 47°; C9-C11-C12-N13 41°; C15 on C16 axial; C12 on C21 equatorial; hydrogen bond N10-H···N13 2.08 Å | 0.054 |
| 4 | C1-C2-N3-C4 -15°; C1-C2-C5-N6 171°; N7-C8-C9-N10 158°; C8-C9-N10-H30 21°; C9-C11-C12-N13 76°; C15 on C16 axial; C12 on C21 equatorial | 0.113 |
| 5 | C1-C2-N3-C4 -15°; C1-C2-C5-N6 169°; N7-C8-C9-N10 -19°; C8-C9-N10-H30 -57°; C9-C11-C12-N13 36°; hydrogen bond N10-H···N13 2.07 Å | 0.138 |

### C=C(NC)c1nc(Cl)nc(C(C)C)n1

| conformer | shape | energy above the lowest (eV) |
| --- | --- | --- |
| 1 | C1-C2-N3-C4 13°; C1-C2-C5-N6 -172°; N9-C10-C11-C12 63° | 0.000 |
| 2 | C1-C2-N3-C4 -13°; C1-C2-C5-N6 171°; N9-C10-C11-C12 102° | 0.005 |
| 3 | C1-C2-N3-C4 13°; C1-C2-C5-N6 8°; N9-C10-C11-C12 60° | 0.008 |
| 4 | C1-C2-N3-C4 14°; C1-C2-C5-N6 8°; N9-C10-C11-C12 118° | 0.012 |